Effects of one substituent (calculated, isolated molecules, 298.15 K, from a machine-learned potential, ±0.5 kcal/mol)

Bond dissociation enthalpy:

{"substituent": "H", "molecule": "CCCc1ccccc1", "product": "CCCc1[c]cccc1 + [H]", "bond_dissociation_enthalpy_kcal_per_mol": 112.4}
{"substituent": "formyl", "molecule": "CCCc1cccc(C=O)c1", "product": "CCCc1[c]ccc(C=O)c1 + [H]", "bond_dissociation_enthalpy_kcal_per_mol": 112.6}
{"substituent": "isopropyl", "molecule": "CCCc1cccc(C(C)C)c1", "product": "CCCc1[c]ccc(C(C)C)c1 + [H]", "bond_dissociation_enthalpy_kcal_per_mol": 112.7}
{"substituent": "ethyl", "molecule": "CCCc1cccc(CC)c1", "product": "CCCc1[c]ccc(CC)c1 + [H]", "bond_dissociation_enthalpy_kcal_per_mol": 112.7}
{"substituent": "aminomethyl", "molecule": "CCCc1cccc(CN)c1", "product": "CCCc1[c]ccc(CN)c1 + [H]", "bond_dissociation_enthalpy_kcal_per_mol": 112.7}
{"substituent": "tert-butyl", "molecule": "CCCc1cccc(C(C)(C)C)c1", "product": "CCCc1[c]ccc(C(C)(C)C)c1 + [H]", "bond_dissociation_enthalpy_kcal_per_mol": 112.7}
{"substituent": "ethynyl", "molecule": "C#Cc1cccc(CCC)c1", "product": "C#Cc1cc[c]c(CCC)c1 + [H]", "bond_dissociation_enthalpy_kcal_per_mol": 112.8}
{"substituent": "cyclopropyl", "molecule": "CCCc1cccc(C2CC2)c1", "product": "CCCc1[c]ccc(C2CC2)c1 + [H]", "bond_dissociation_enthalpy_kcal_per_mol": 112.9}
{"substituent": "cyano", "molecule": "CCCc1cccc(C#N)c1", "product": "CCCc1[c]ccc(C#N)c1 + [H]", "bond_dissociation_enthalpy_kcal_per_mol": 112.9}
{"substituent": "nitro", "molecule": "CCCc1cccc([N+](=O)[O-])c1", "product": "CCCc1[c]ccc([N+](=O)[O-])c1 + [H]", "bond_dissociation_enthalpy_kcal_per_mol": 113.2}
{"substituent": "acetamido", "molecule": "CCCc1cccc(NC(C)=O)c1", "product": "CCCc1[c]ccc(NC(C)=O)c1 + [H]", "bond_dissociation_enthalpy_kcal_per_mol": 113.3}
{"substituent": "amino", "molecule": "CCCc1cccc(N)c1", "product": "CCCc1[c]ccc(N)c1 + [H]", "bond_dissociation_enthalpy_kcal_per_mol": 113.4}

{"substituent": "amino", "molecule": "NN1CCC(Br)C1", "product": "NN1CC[C](Br)C1 + [H]", "bond_dissociation_enthalpy_kcal_per_mol": 96.2}
{"substituent": "cyclopropyl", "molecule": "BrC1CCN(C2CC2)C1", "product": "Br[C]1CCN(C2CC2)C1 + [H]", "bond_dissociation_enthalpy_kcal_per_mol": 96.4}
{"substituent": "hydroxymethyl", "molecule": "OCN1CCC(Br)C1", "product": "OCN1CC[C](Br)C1 + [H]", "bond_dissociation_enthalpy_kcal_per_mol": 96.5}
{"substituent": "acetoxy", "molecule": "CC(=O)ON1CCC(Br)C1", "product": "CC(=O)ON1CC[C](Br)C1 + [H]", "bond_dissociation_enthalpy_kcal_per_mol": 96.6}
{"substituent": "bromo", "molecule": "BrC1CCN(Br)C1", "product": "Br[C]1CCN(Br)C1 + [H]", "bond_dissociation_enthalpy_kcal_per_mol": 96.6}
{"substituent": "methyl", "molecule": "CN1CCC(Br)C1", "product": "CN1CC[C](Br)C1 + [H]", "bond_dissociation_enthalpy_kcal_per_mol": 96.7}
{"substituent": "chloro", "molecule": "ClN1CCC(Br)C1", "product": "ClN1CC[C](Br)C1 + [H]", "bond_dissociation_enthalpy_kcal_per_mol": 96.9}
{"substituent": "fluoro", "molecule": "FN1CCC(Br)C1", "product": "FN1CC[C](Br)C1 + [H]", "bond_dissociation_enthalpy_kcal_per_mol": 96.9}
{"substituent": "methoxy", "molecule": "CON1CCC(Br)C1", "product": "CON1CC[C](Br)C1 + [H]", "bond_dissociation_enthalpy_kcal_per_mol": 97.0}
{"substituent": "phenyl", "molecule": "BrC1CCN(c2ccccc2)C1", "product": "Br[C]1CCN(c2ccccc2)C1 + [H]", "bond_dissociation_enthalpy_kcal_per_mol": 97.4}
{"substituent": "methoxycarbonyl", "molecule": "COC(=O)N1CCC(Br)C1", "product": "COC(=O)N1CC[C](Br)C1 + [H]", "bond_dissociation_enthalpy_kcal_per_mol": 98.3}
{"substituent": "acetyl", "molecule": "CC(=O)N1CCC(Br)C1", "product": "CC(=O)N1CC[C](Br)C1 + [H]", "bond_dissociation_enthalpy_kcal_per_mol": 98.4}

Deprotonation enthalpy:

{"substituent": "cyano", "molecule": "N#Cc1cccc(NC(=O)C[N+](=O)[O-])c1", "product": "N#Cc1cccc([N-]C(=O)C[N+](=O)[O-])c1", "deprotonation_enthalpy_kcal_per_mol": 325.0}
{"substituent": "nitro", "molecule": "O=C(C[N+](=O)[O-])Nc1cccc([N+](=O)[O-])c1", "product": "O=C(C[N+](=O)[O-])[N-]c1cccc([N+](=O)[O-])c1", "deprotonation_enthalpy_kcal_per_mol": 325.3}
{"substituent": "formyl", "molecule": "O=Cc1cccc(NC(=O)C[N+](=O)[O-])c1", "product": "O=Cc1cccc([N-]C(=O)C[N+](=O)[O-])c1", "deprotonation_enthalpy_kcal_per_mol": 328.3}
{"substituent": "acetoxy", "molecule": "CC(=O)Oc1cccc(NC(=O)C[N+](=O)[O-])c1", "product": "CC(=O)Oc1cccc([N-]C(=O)C[N+](=O)[O-])c1", "deprotonation_enthalpy_kcal_per_mol": 330.9}
{"substituent": "fluoro", "molecule": "O=C(C[N+](=O)[O-])Nc1cccc(F)c1", "product": "O=C(C[N+](=O)[O-])[N-]c1cccc(F)c1", "deprotonation_enthalpy_kcal_per_mol": 331.1}
{"substituent": "methoxycarbonyl", "molecule": "COC(=O)c1cccc(NC(=O)C[N+](=O)[O-])c1", "product": "COC(=O)c1cccc([N-]C(=O)C[N+](=O)[O-])c1", "deprotonation_enthalpy_kcal_per_mol": 331.2}
{"substituent": "acetamido", "molecule": "CC(=O)Nc1cccc(NC(=O)C[N+](=O)[O-])c1", "product": "CC(=O)Nc1cccc([N-]C(=O)C[N+](=O)[O-])c1", "deprotonation_enthalpy_kcal_per_mol": 331.6}
{"substituent": "ethynyl", "molecule": "C#Cc1cccc(NC(=O)C[N+](=O)[O-])c1", "product": "C#Cc1cccc([N-]C(=O)C[N+](=O)[O-])c1", "deprotonation_enthalpy_kcal_per_mol": 331.7}
{"substituent": "mercapto", "molecule": "O=C(C[N+](=O)[O-])Nc1cccc(S)c1", "product": "O=C(C[N+](=O)[O-])[N-]c1cccc(S)c1", "deprotonation_enthalpy_kcal_per_mol": 331.9}
{"substituent": "methylthio", "molecule": "CSc1cccc(NC(=O)C[N+](=O)[O-])c1", "product": "CSc1cccc([N-]C(=O)C[N+](=O)[O-])c1", "deprotonation_enthalpy_kcal_per_mol": 332.6}
{"substituent": "isopropyl", "molecule": "CC(C)c1cccc(NC(=O)C[N+](=O)[O-])c1", "product": "CC(C)c1cccc([N-]C(=O)C[N+](=O)[O-])c1", "deprotonation_enthalpy_kcal_per_mol": 335.3}
{"substituent": "amino", "molecule": "Nc1cccc(NC(=O)C[N+](=O)[O-])c1", "product": "Nc1cccc([N-]C(=O)C[N+](=O)[O-])c1", "deprotonation_enthalpy_kcal_per_mol": 336.5}